Computed conformers (gas phase, atoms numbered as in the SMILES, hydrogens last, ±0.1 kcal/mol):

**C[C@@H]1C[C@@](C)(S(N)(=O)=O)C[C@@H](/C(=C/C(F)F)CCO)CO1**

conformer: shape, ΔE (kcal/mol)
- 1: C3-C4-S6-N7 67°; C4-S6-N7-H31 -121°; C10-C11-C12-C13 29°; C12-C13-C14-F15 117°; C11-C12-C17-C18 91°, 0.00
- 2: C3-C4-S6-N7 178°; C4-S6-N7-H31 -116°; C10-C11-C12-C13 31°; C12-C13-C14-F15 118°; C11-C12-C17-C18 91°, 0.15
- 3: C3-C4-S6-N7 177°; C4-S6-N7-H31 119°; C10-C11-C12-C13 104°; C12-C13-C14-F15 133°; C11-C12-C17-C18 -99°, 0.55
- 4: C3-C4-S6-N7 58°; C4-S6-N7-H31 -118°; C10-C11-C12-C13 29°; C12-C13-C14-F15 113°; C11-C12-C17-C18 91°, 0.99
- 5: C3-C4-S6-N7 180°; C4-S6-N7-H31 114°; C10-C11-C12-C13 -121°; C12-C13-C14-F15 132°; C11-C12-C17-C18 -104°, 2.16

**C[C@@H]1C[C@@](C)(S(N)(=O)=O)C[C@@H](/C(=C\C(F)F)CCO)CO1**

- 1: C3-C4-S6-N7 -64°; C4-S6-N7-H31 -113°; C10-C11-C12-C13 57°; C12-C13-C14-F15 -124°; C11-C12-C17-C18 77°, 0.00
- 2: C3-C4-S6-N7 -55°; C4-S6-N7-H31 118°; C10-C11-C12-C13 71°; C12-C13-C14-F15 -134°; C11-C12-C17-C18 77°, 0.28
- 3: C3-C4-S6-N7 66°; C4-S6-N7-H31 114°; C10-C11-C12-C13 -152°; C12-C13-C14-F15 -112°; C11-C12-C17-C18 79°, 1.02
- 4: C3-C4-S6-N7 -54°; C4-S6-N7-H31 117°; C10-C11-C12-C13 68°; C12-C13-C14-F15 -133°; C11-C12-C17-C18 71°, 1.74
- 5: C3-C4-S6-N7 66°; C4-S6-N7-H31 -119°; C10-C11-C12-C13 -137°; C12-C13-C14-F15 172°; C11-C12-C17-C18 167°, 2.05